## Deprotonation enthalpies, calculated (isolated molecules, 298.15 K, ±0.5 kcal/mol)

### NC(=O)c1cccc(O)c1

ion formed	atom	deprotonation enthalpy (kcal/mol)
NC(=O)c1cccc([O-])c1	O	342.2
[NH-]C(=O)c1cccc(O)c1	N	352.6

### NC(=O)c1cccc([N+](=O)[O-])c1

ion formed	atom	deprotonation enthalpy (kcal/mol)
[NH-]C(=O)c1cccc([N+](=O)[O-])c1	N	344.2

### NCc1cccc(-c2ccccc2)c1

ion formed	atom	deprotonation enthalpy (kcal/mol)
[NH-]Cc1cccc(-c2ccccc2)c1	N	389.1

### NCc1cccc(C=O)c1

ion formed	atom	deprotonation enthalpy (kcal/mol)
[NH-]Cc1cccc(C=O)c1	N	383.1

### NCc1cccc(Cc2ccccc2)c1

ion formed	atom	deprotonation enthalpy (kcal/mol)
[NH-]Cc1cccc(Cc2ccccc2)c1	N	388.9

### NCc1cccc(Cl)c1

ion formed	atom	deprotonation enthalpy (kcal/mol)
[NH-]Cc1cccc(Cl)c1	N	385.4

### NCc1cccc(F)c1

ion formed	atom	deprotonation enthalpy (kcal/mol)
[NH-]Cc1cccc(F)c1	N	386.4

### NCc1cccc(N)c1

ion formed	atom	deprotonation enthalpy (kcal/mol)
[NH-]c1cccc(CN)c1	N	364.4
[NH-]Cc1cccc(N)c1	N	390.6